Bond lengths and angles, calculated (gas phase, atoms numbered as in the SMILES, hydrogens last)

N#C[C@H]1Cc2ccnc(/C(Br)=N/c3nc[nH]c3Cl)c2N1

| bond | length (Å) |
| --- | --- |
| N1#C2 | 1.157 |
| C2-C3 | 1.479 |
| C3-C4 | 1.546 |
| C4-C5 | 1.505 |
| C5:C6 | 1.374 |
| C6:C7 | 1.402 |
| C7:N8 | 1.324 |
| N8:C9 | 1.341 |
| C9-C10 | 1.476 |
| C10-Br11 | 1.900 |
| C10=N12 | 1.271 |
| N12-C13 | 1.374 |
| C13:N14 | 1.379 |
| N14:C15 | 1.307 |
| C15:N16 | 1.365 |
| N16:C17 | 1.364 |
| C17-Cl18 | 1.697 |
| C9:C19 | 1.400 |
| C19-N20 | 1.384 |
| N20-C3 | 1.459 |
| C19:C5 | 1.399 |
| C17:C13 | 1.376 |

| angle | value (degrees) |
| --- | --- |
| N1-C2-C3 | 179.5 |
| C2-C3-C4 | 110.9 |
| C2-C3-N20 | 111.7 |
| C4-C3-N20 | 103.3 |
| C3-C4-C5 | 101.8 |
| C4-C5-C6 | 132.0 |
| C4-C5-C19 | 108.3 |
| C6-C5-C19 | 119.7 |
| C5-C6-C7 | 117.2 |
| C6-C7-N8 | 123.7 |
| C7-N8-C9 | 119.6 |
| N8-C9-C10 | 118.7 |
| N8-C9-C19 | 120.5 |
| C10-C9-C19 | 120.8 |

N#C[C@H]1Cc2ccnc(/C(Br)=N\c3nc[nH]c3Cl)c2N1

| bond | length (Å) |
| --- | --- |
| N1#C2 | 1.157 |
| C2-C3 | 1.481 |
| C3-C4 | 1.544 |
| C4-C5 | 1.504 |
| C5:C6 | 1.375 |
| C6:C7 | 1.400 |
| C7:N8 | 1.326 |
| N8:C9 | 1.341 |
| C9-C10 | 1.485 |
| C10-Br11 | 1.897 |
| C10=N12 | 1.263 |
| N12-C13 | 1.398 |
| C13:N14 | 1.375 |
| N14:C15 | 1.314 |
| C15:N16 | 1.353 |
| N16:C17 | 1.373 |
| C17-Cl18 | 1.695 |
| C9:C19 | 1.392 |
| C19-N20 | 1.395 |
| N20-C3 | 1.463 |
| C19:C5 | 1.398 |
| C17:C13 | 1.370 |

| angle | value (degrees) |
| --- | --- |
| N1-C2-C3 | 179.3 |
| C2-C3-C4 | 109.8 |
| C2-C3-N20 | 111.8 |
| C4-C3-N20 | 103.4 |
| C3-C4-C5 | 101.4 |
| C4-C5-C6 | 132.0 |
| C4-C5-C19 | 108.2 |
| C6-C5-C19 | 119.7 |
| C5-C6-C7 | 117.3 |
| C6-C7-N8 | 123.6 |
| C7-N8-C9 | 119.0 |
| N8-C9-C10 | 117.1 |
| N8-C9-C19 | 121.4 |
| C10-C9-C19 | 121.4 |

N#CCCCCc1ccc(C#N)cc1

| bond | length (Å) |
| --- | --- |
| N1#C2 | 1.156 |
| C2-C3 | 1.464 |
| C3-C4 | 1.530 |
| C4-C5 | 1.521 |
| C5-C6 | 1.531 |
| C6-C7 | 1.505 |
| C7:C8 | 1.397 |
| C8:C9 | 1.386 |
| C9:C10 | 1.397 |
| C10-C11 | 1.434 |
| C11#N12 | 1.158 |
| C10:C13 | 1.394 |
| C13:C14 | 1.388 |
| C14:C7 | 1.394 |

| angle | value (degrees) |
| --- | --- |
| N1-C2-C3 | 178.2 |
| C2-C3-C4 | 111.7 |
| C3-C4-C5 | 112.6 |
| C4-C5-C6 | 112.7 |
| C5-C6-C7 | 112.6 |
| C6-C7-C8 | 120.2 |
| C6-C7-C14 | 121.2 |
| C8-C7-C14 | 118.6 |
| C7-C8-C9 | 121.0 |
| C8-C9-C10 | 119.6 |
| C9-C10-C11 | 120.0 |
| C9-C10-C13 | 120.0 |
| C11-C10-C13 | 120.0 |
| C10-C11-N12 | 179.9 |